Computed conformers of CON1CCC(C(N)=O)CC1 (gas phase, atoms numbered as in the SMILES, hydrogens last, from a machine-learned potential, ±0.4 kJ/mol)

| conformer | shape | energy above the lowest (kJ/mol) |
| --- | --- | --- |
| 1 | C1-O2-N3-C4 -117°; C5-C6-C7-N8 -120°; C6-C7-N8-H20 1°; O2 on N3 equatorial; C7 on C6 equatorial | 0.00 |
| 2 | C1-O2-N3-C4 121°; C5-C6-C7-N8 -62°; C6-C7-N8-H20 0°; O2 on N3 equatorial; C7 on C6 equatorial | 4.86 |
| 3 | C1-O2-N3-C4 119°; C5-C6-C7-N8 174°; C6-C7-N8-H20 11°; O2 on N3 equatorial; C7 on C6 axial | 5.03 |
| 4 | C1-O2-N3-C4 -121°; C5-C6-C7-N8 -60°; C6-C7-N8-H20 -176°; O2 on N3 equatorial; C7 on C6 axial | 18.14 |
| 5 | C1-O2-N3-C4 -60°; C5-C6-C7-N8 -178°; C6-C7-N8-H20 172°; O2 on N3 equatorial; C7 on C6 axial | 25.53 |